Computed bond strengths (isolated molecules, 298.15 K, machine-learned potential, ±2 kJ/mol)

CC(=O)OCNC(=O)OCCl

| bond | radicals formed | bond dissociation enthalpy (kJ/mol) |
| --- | --- | --- |
| C-C | methyl radical, [CH3] + O=[C]OCNC(=O)OCCl | 400 |
| C-O | acetyl radical, C[C]=O + [O]CNC(=O)OCCl | 415 |
| C-O | CC([O])=O + [CH2]NC(=O)OCCl | 361 |
| C-N | [CH2]OC(C)=O + [NH]C(=O)OCCl | 414 |
| C-N | CC(=O)OC[NH] + O=[C]OCCl | 433 |
| C-O | CC(=O)OCN[C]=O + [O]CCl | 399 |
| C-O | CC(=O)OCNC([O])=O + [CH2]Cl | 357 |
| C-Cl | [CH2]OC(=O)NCOC(C)=O + chlorine atom, [Cl] | 339 |
| C-H | [CH2]C(=O)OCNC(=O)OCCl + hydrogen atom, [H] | 412 |
| C-H | CC(=O)O[CH]NC(=O)OCCl + hydrogen atom, [H] | 418 |
| N-H | CC(=O)OC[N]C(=O)OCCl + hydrogen atom, [H] | 463 |
| C-H | CC(=O)OCNC(=O)O[CH]Cl + hydrogen atom, [H] | 405 |

CC(=O)OCNC(=O)OCOC(C)=O

| bond | radicals formed | bond dissociation enthalpy (kJ/mol) |
| --- | --- | --- |
| C-C | methyl radical, [CH3] + CC(=O)OCOC(=O)NCO[C]=O | 399 |
| C-O | acetyl radical, C[C]=O + CC(=O)OCOC(=O)NC[O] | 419 |
| C-O | CC([O])=O + [CH2]NC(=O)OCOC(C)=O | 359 |
| C-N | [CH2]OC(C)=O + CC(=O)OCOC([NH])=O | 419 |
| C-N | CC(=O)OC[NH] + CC(=O)OCO[C]=O | 435 |
| C-O | CC(=O)OCN[C]=O + CC(=O)OC[O] | 404 |
| C-O | CC(=O)OCNC([O])=O + [CH2]OC(C)=O | 378 |
| C-O | [CH2]OC(=O)NCOC(C)=O + CC([O])=O | 374 |
| C-O | CC(=O)OCNC(=O)OC[O] + acetyl radical, C[C]=O | 400 |
| C-C | CC(=O)OCNC(=O)OCO[C]=O + methyl radical, [CH3] | 398 |
| C-H | [CH2]C(=O)OCNC(=O)OCOC(C)=O + hydrogen atom, [H] | 412 |
| C-H | CC(=O)O[CH]NC(=O)OCOC(C)=O + hydrogen atom, [H] | 411 |
| N-H | CC(=O)OC[N]C(=O)OCOC(C)=O + hydrogen atom, [H] | 470 |
| C-H | CC(=O)O[CH]OC(=O)NCOC(C)=O + hydrogen atom, [H] | 425 |
| C-H | [CH2]C(=O)OCOC(=O)NCOC(C)=O + hydrogen atom, [H] | 413 |

CC(=O)OCOC(=O)NCBr

| bond | radicals formed | bond dissociation enthalpy (kJ/mol) |
| --- | --- | --- |
| C-C | methyl radical, [CH3] + O=[C]OCOC(=O)NCBr | 400 |
| C-O | acetyl radical, C[C]=O + [O]COC(=O)NCBr | 404 |
| C-O | CC([O])=O + [CH2]OC(=O)NCBr | 378 |
| C-O | [CH2]OC(C)=O + [O]C(=O)NCBr | 386 |
| C-O | CC(=O)OC[O] + O=[C]NCBr | 411 |
| C-N | CC(=O)OCO[C]=O + [NH]CBr | 429 |
| C-N | CC(=O)OCOC([NH])=O + [CH2]Br | 408 |
| C-Br | [CH2]NC(=O)OCOC(C)=O + bromine atom, [Br] | 272 |
| C-H | [CH2]C(=O)OCOC(=O)NCBr + hydrogen atom, [H] | 412 |
| C-H | CC(=O)O[CH]OC(=O)NCBr + hydrogen atom, [H] | 430 |
| N-H | CC(=O)OCOC(=O)[N]CBr + hydrogen atom, [H] | 463 |
| C-H | CC(=O)OCOC(=O)N[CH]Br + hydrogen atom, [H] | 405 |

CC(=O)OCOC(=O)NCC#N

| bond | radicals formed | bond dissociation enthalpy (kJ/mol) |
| --- | --- | --- |
| C-C | methyl radical, [CH3] + N#CCNC(=O)OCO[C]=O | 398 |
| C-O | acetyl radical, C[C]=O + N#CCNC(=O)OC[O] | 404 |
| C-O | CC([O])=O + [CH2]OC(=O)NCC#N | 378 |
| C-O | [CH2]OC(C)=O + N#CCNC([O])=O | 387 |
| C-O | CC(=O)OC[O] + N#CCN[C]=O | 408 |
| C-N | CC(=O)OCO[C]=O + N#CC[NH] | 427 |
| C-N | CC(=O)OCOC([NH])=O + [CH2]C#N | 361 |
| C-C | [CH2]NC(=O)OCOC(C)=O + [C]#N | 461 |
| C-H | [CH2]C(=O)OCOC(=O)NCC#N + hydrogen atom, [H] | 412 |
| C-H | CC(=O)O[CH]OC(=O)NCC#N + hydrogen atom, [H] | 426 |
| N-H | CC(=O)OCOC(=O)[N]CC#N + hydrogen atom, [H] | 458 |
| C-H | CC(=O)OCOC(=O)N[CH]C#N + hydrogen atom, [H] | 356 |

CC(=O)OCOC(=O)NCC(C)(C)C

| bond | radicals formed | bond dissociation enthalpy (kJ/mol) |
| --- | --- | --- |
| C-C | methyl radical, [CH3] + CC(C)(C)CNC(=O)OCO[C]=O | 394 |
| C-O | acetyl radical, C[C]=O + CC(C)(C)CNC(=O)OC[O] | 404 |
| C-O | CC([O])=O + [CH2]OC(=O)NCC(C)(C)C | 378 |
| C-O | [CH2]OC(C)=O + CC(C)(C)CNC([O])=O | 379 |
| C-O | CC(=O)OC[O] + CC(C)(C)CN[C]=O | 405 |
| C-N | CC(=O)OCO[C]=O + CC(C)(C)C[NH] | 432 |
| C-N | CC(=O)OCOC([NH])=O + [CH2]C(C)(C)C | 416 |
| C-C | [CH2]NC(=O)OCOC(C)=O + tert-butyl radical, C[C](C)C | 345 |
| C-C | C[C](C)CNC(=O)OCOC(C)=O + methyl radical, [CH3] | 370 |
| C-H | [CH2]C(=O)OCOC(=O)NCC(C)(C)C + hydrogen atom, [H] | 412 |
| C-H | CC(=O)O[CH]OC(=O)NCC(C)(C)C + hydrogen atom, [H] | 424 |
| N-H | CC(=O)OCOC(=O)[N]CC(C)(C)C + hydrogen atom, [H] | 454 |
| C-H | CC(=O)OCOC(=O)N[CH]C(C)(C)C + hydrogen atom, [H] | 404 |
| C-H | [CH2]C(C)(C)CNC(=O)OCOC(C)=O + hydrogen atom, [H] | 429 |

CC(=O)OCOC(=O)NCC(F)(F)F

| bond | radicals formed | bond dissociation enthalpy (kJ/mol) |
| --- | --- | --- |
| C-C | methyl radical, [CH3] + O=[C]OCOC(=O)NCC(F)(F)F | 397 |
| C-O | acetyl radical, C[C]=O + [O]COC(=O)NCC(F)(F)F | 404 |
| C-O | CC([O])=O + [CH2]OC(=O)NCC(F)(F)F | 378 |
| C-O | [CH2]OC(C)=O + [O]C(=O)NCC(F)(F)F | 385 |
| C-O | CC(=O)OC[O] + O=[C]NCC(F)(F)F | 408 |
| C-N | CC(=O)OCO[C]=O + [NH]CC(F)(F)F | 432 |
| C-N | CC(=O)OCOC([NH])=O + [CH2]C(F)(F)F | 412 |
| C-C | [CH2]NC(=O)OCOC(C)=O + F[C](F)F | 389 |
| C-F | CC(=O)OCOC(=O)NC[C](F)F + fluorine atom, [F] | 539 |
| C-H | [CH2]C(=O)OCOC(=O)NCC(F)(F)F + hydrogen atom, [H] | 412 |
| C-H | CC(=O)O[CH]OC(=O)NCC(F)(F)F + hydrogen atom, [H] | 425 |
| N-H | CC(=O)OCOC(=O)[N]CC(F)(F)F + hydrogen atom, [H] | 467 |
| C-H | CC(=O)OCOC(=O)N[CH]C(F)(F)F + hydrogen atom, [H] | 404 |